# Tautomeric equilibria, calculated (isolated molecules, 298.15 K, ±0.4 kcal/mol)

| tautomer A | tautomer B | ΔH (A to B) (kcal/mol) | ΔG (A to B) (kcal/mol) |
| --- | --- | --- | --- |
| CC=C1NC(CO)=CS1 | CCc1nc(CO)cs1 | -21.1 | -20.8 |
| CS(=O)(=O)C(O)CC(CO)ONC=C1N=NN=N1 | CS(=O)(=O)C(O)CC(CO)ON=Cc1nnn[nH]1 | -22.6 | -22.1 |
| CS(=O)(=O)C(O)CC(CO)ON=Cc1nn[nH]n1 | CS(=O)(=O)C(O)CC(CO)ON=Cc1nnn[nH]1 | -5.1 | -5.3 |
| C=CCN(C)C(O)=COC | C=CCN(C)C(=O)COC | -22.2 | -22.3 |
| COCC(O)=CC1CO1 | COCC(=O)CC1CO1 | -5.5 | -6.5 |
| COC=C(O)CC1CO1 | COCC(=O)CC1CO1 | -6.8 | -7.2 |